Computed proton affinities (gas phase, 298.15 K, machine-learned potential, ±1.9 kJ/mol)

CC(=O)NC1CC(=O)N(CO)C1

ion formed: atom, proton affinity (kJ/mol)
- CC(=O)NC1CC(=[OH+])N(CO)C1: O, 913.1
- CC(=[OH+])NC1CC(=O)N(CO)C1: O, 901.2
- CC(=O)NC1CC(=O)N(C[OH2+])C1: O, 893.4

NC(=O)c1ccon1

- NC(=[OH+])c1ccon1: O, 850.4
- NC(=O)c1cco[nH+]1: N, 833.6

CSC1CCCN1

- CSC1CCC[NH2+]1: N, 945.9

Nc1cc[nH]n1

- Nc1cc[nH][nH+]1: N, 922.3
- [NH3+]c1cc[nH]n1: N, 881.5